# Calculated effects of one substituent (isolated molecules, 298.15 K, machine-learned potential, ±0.6 kcal/mol)

## Bond dissociation enthalpy

| substituent | molecule | product | bond dissociation enthalpy (kcal/mol) |
| --- | --- | --- | --- |
| nitro | CC(=O)NCC(=O)c1cccc([N+](=O)[O-])c1 | CC(=O)NC[C]=O + O=[N+]([O-])c1c[c]ccc1 | 100.0 |
| cyano | CC(=O)NCC(=O)c1cccc(C#N)c1 | CC(=O)NC[C]=O + N#Cc1c[c]ccc1 | 100.0 |
| methylsulfonyl | CC(=O)NCC(=O)c1cccc(S(C)(=O)=O)c1 | CC(=O)NC[C]=O + CS(=O)(=O)c1c[c]ccc1 | 100.1 |
| bromo | CC(=O)NCC(=O)c1cccc(Br)c1 | CC(=O)NC[C]=O + Brc1c[c]ccc1 | 100.3 |
| trifluoromethyl | CC(=O)NCC(=O)c1cccc(C(F)(F)F)c1 | CC(=O)NC[C]=O + FC(F)(F)c1c[c]ccc1 | 100.4 |
| chloro | CC(=O)NCC(=O)c1cccc(Cl)c1 | CC(=O)NC[C]=O + Clc1c[c]ccc1 | 100.4 |
| formyl | CC(=O)NCC(=O)c1cccc(C=O)c1 | CC(=O)NC[C]=O + O=Cc1c[c]ccc1 | 100.5 |
| carboxy | CC(=O)NCC(=O)c1cccc(C(=O)O)c1 | CC(=O)NC[C]=O + O=C(O)c1c[c]ccc1 | 100.6 |
| fluoro | CC(=O)NCC(=O)c1cccc(F)c1 | CC(=O)NC[C]=O + Fc1c[c]ccc1 | 100.6 |
| ethynyl | C#Cc1cccc(C(=O)CNC(C)=O)c1 | C#Cc1c[c]ccc1 + CC(=O)NC[C]=O | 100.7 |
| mercapto | CC(=O)NCC(=O)c1cccc(S)c1 | CC(=O)NC[C]=O + Sc1c[c]ccc1 | 100.8 |
| hydroxymethyl | CC(=O)NCC(=O)c1cccc(CO)c1 | CC(=O)NC[C]=O + OCc1c[c]ccc1 | 100.8 |
| acetyl | CC(=O)NCC(=O)c1cccc(C(C)=O)c1 | CC(=O)NC[C]=O + CC(=O)c1c[c]ccc1 | 100.9 |
| methoxy | COc1cccc(C(=O)CNC(C)=O)c1 | COc1c[c]ccc1 + CC(=O)NC[C]=O | 100.9 |
| H | CC(=O)NCC(=O)c1ccccc1 | CC(=O)NC[C]=O + [c]1ccccc1 | 101.0 |
| vinyl | C=Cc1cccc(C(=O)CNC(C)=O)c1 | C=Cc1c[c]ccc1 + CC(=O)NC[C]=O | 101.0 |
| methoxycarbonyl | COC(=O)c1cccc(C(=O)CNC(C)=O)c1 | COC(=O)c1c[c]ccc1 + CC(=O)NC[C]=O | 101.0 |
| acetoxy | CC(=O)NCC(=O)c1cccc(OC(C)=O)c1 | CC(=O)NC[C]=O + CC(=O)Oc1c[c]ccc1 | 101.1 |
| methyl | CC(=O)NCC(=O)c1cccc(C)c1 | CC(=O)NC[C]=O + Cc1c[c]ccc1 | 101.1 |
| methylthio | CSc1cccc(C(=O)CNC(C)=O)c1 | CSc1c[c]ccc1 + CC(=O)NC[C]=O | 101.2 |
| ethyl | CCc1cccc(C(=O)CNC(C)=O)c1 | CCc1c[c]ccc1 + CC(=O)NC[C]=O | 101.2 |
| isopropyl | CC(=O)NCC(=O)c1cccc(C(C)C)c1 | CC(=O)NC[C]=O + CC(C)c1c[c]ccc1 | 101.2 |
| tert-butyl | CC(=O)NCC(=O)c1cccc(C(C)(C)C)c1 | CC(=O)NC[C]=O + CC(C)(C)c1c[c]ccc1 | 101.3 |
| hydroxy | CC(=O)NCC(=O)c1cccc(O)c1 | CC(=O)NC[C]=O + Oc1c[c]ccc1 | 101.4 |
| aminomethyl | CC(=O)NCC(=O)c1cccc(CN)c1 | CC(=O)NC[C]=O + NCc1c[c]ccc1 | 101.4 |
| cyclopropyl | CC(=O)NCC(=O)c1cccc(C2CC2)c1 | CC(=O)NC[C]=O + [c]1cccc(C2CC2)c1 | 101.4 |
| acetamido | CC(=O)NCC(=O)c1cccc(NC(C)=O)c1 | CC(=O)NC[C]=O + CC(=O)Nc1c[c]ccc1 | 101.4 |
| amino | CC(=O)NCC(=O)c1cccc(N)c1 | CC(=O)NC[C]=O + Nc1c[c]ccc1 | 101.4 |
| dimethylamino | CC(=O)NCC(=O)c1cccc(N(C)C)c1 | CC(=O)NC[C]=O + CN(C)c1c[c]ccc1 | 101.6 |
| carbamoyl | CC(=O)NCC(=O)c1cccc(C(N)=O)c1 | CC(=O)NC[C]=O + NC(=O)c1c[c]ccc1 | 102.6 |

## Deprotonation enthalpy

| substituent | molecule | product | deprotonation enthalpy (kcal/mol) |
| --- | --- | --- | --- |
| nitro | NC(=O)COC(=O)NC[N+](=O)[O-] | NC(=O)COC(=O)N[CH-][N+](=O)[O-] | 335.0 |
| formyl | NC(=O)COC(=O)NCC=O | NC(=O)COC(=O)N[CH-]C=O | 338.0 |
| acetyl | CC(=O)CNC(=O)OCC(N)=O | CC(=O)[CH-]NC(=O)OCC(N)=O | 341.6 |
| carboxy | NC(=O)COC(=O)NCC(=O)O | NC(=O)COC(=O)N[CH-]C(=O)O | 345.0 |
| methylsulfonyl | CS(=O)(=O)CNC(=O)OCC(N)=O | CS(=O)(=O)[CH-]NC(=O)OCC(N)=O | 348.0 |
| methoxycarbonyl | COC(=O)CNC(=O)OCC(N)=O | COC(=O)[CH-]NC(=O)OCC(N)=O | 348.6 |
| cyano | N#CCNC(=O)OCC(N)=O | N#C[CH-]NC(=O)OCC(N)=O | 348.9 |
| carbamoyl | NC(=O)CNC(=O)OCC(N)=O | NC(=O)[CH-]NC(=O)OCC(N)=O | 351.1 |